## Enthalpies of isomers of C12H14N6 (calculated, isolated molecules, 298.15 K, ±0.8 kcal/mol)

isomer: relative enthalpy (kcal/mol)
- C[C@@H](c1cncnn1)[C@@H]1Cc2cnc(N)nc2C1: 0.0
- C(=N\[C@@H]1CCCCN1)/c1nncc2ncncc12: 25.0